Calculated electron affinities of radicals (isolated molecules, 298.15 K, ±0.5 kcal/mol)

radical: anion | electron affinity (kcal/mol)
[CH2]C(=O)OCCC(C)N(C)C: [CH2-]C(=O)OCCC(C)N(C)C | 41.1
[CH2]C(=O)OCCC(C)OC(C)=O: [CH2-]C(=O)OCCC(C)OC(C)=O | 43.7
[CH2]C(=O)OC(C)CCOC(C)=O: [CH2-]C(=O)OC(C)CCOC(C)=O | 43.5
[CH2]C(=O)OCCC(C)S: [CH2-]C(=O)OCCC(C)S | 49.0
CC(=O)OCCC(C)[S]: CC(=O)OCCC(C)[S-] | 53.3
CC(Br)C[CH]C#N: CC(Br)C[CH-]C#N | 44.8
CC(Br)C[CH]C=O: CC(Br)C[CH-]C=O | 51.5